## Electron affinities of radicals (computed, gas phase, 298.15 K, machine-learned potential, ±2 kJ/mol)

radical: anion; electron affinity (kJ/mol)
Fc1cnc([S])cn1: Fc1cnc([S-])cn1; 286.4
N#Cc1cnc(C([O])=O)cn1: N#Cc1cnc(C(=O)[O-])cn1; 415.5
N#Cc1cnc(C[O])cn1: N#Cc1cnc(C[O-])cn1; 274.9
N#Cc1cnc([NH])cn1: N#Cc1cnc([NH-])cn1; 306.7
N#Cc1cnc([S])cn1: N#Cc1cnc([S-])cn1; 345.3
[NH]C(=O)c1cnc(C(=O)O)cn1: [NH-]C(=O)c1cnc(C(=O)O)cn1; 351.9
NC(=O)c1cnc(C([O])=O)cn1: NC(=O)c1cnc(C(=O)[O-])cn1; 390.1